Calculated geometry of CP(C)/C=C/[C@@H](O)c1ccc(F)cc1, C11H14FOP (gas phase, Å, at the energy minimum)

Rotational constants (GHz): 1.339, 0.236, 0.218

28
C11H14FOP
C -1.344 -0.037 0.995
O -0.133 2.207 0.019
C 3.238 -0.105 -1.261
C -0.322 1.187 -0.949
P -2.177 -1.491 1.690
C 2.409 0.384 -3.486
C -1.021 0.030 -0.298
H -1.105 0.803 1.642
H -4.097 -1.349 3.172
C 1.197 0.788 -2.931
H -3.211 0.189 3.163
H -1.252 -0.797 -0.960
C -3.565 -0.636 2.543
H -0.943 -0.842 3.718
H -4.263 -0.249 1.802
H -1.550 -2.507 3.805
F 4.580 -0.442 -3.158
H 0.426 2.880 -0.376
H 4.046 -0.457 -0.637
H 1.862 0.260 0.342
C 3.405 -0.053 -2.636
H -0.961 1.555 -1.762
H 0.405 1.139 -3.579
C 0.993 0.747 -1.556
H -0.128 -2.143 2.825
C 2.022 0.295 -0.727
H 2.584 0.410 -4.551
C -1.095 -1.763 3.152